Computed electron affinities of radicals (gas phase, 298.15 K, from a machine-learned potential, ±2 kJ/mol)

| radical | anion | electron affinity (kJ/mol) |
| --- | --- | --- |
| CSc1nc(C[NH])c[nH]1 | CSc1nc(C[NH-])c[nH]1 | 83 |
| CSC1=NC(C(C)C)=C[N]1 | CSc1nc(C(C)C)c[n-]1 | 227 |
| CSC1=NC(C(C)(C)C)=C[N]1 | CSc1nc(C(C)(C)C)c[n-]1 | 230 |
| CSC1=NC(CN)=C[N]1 | CSc1nc(CN)c[n-]1 | 240 |
| CSC1=NC(c2ccccc2)=C[N]1 | CSc1nc(-c2ccccc2)c[n-]1 | 246 |
| [CH2]C(=O)Oc1nc(SC)c[nH]1 | [CH2-]C(=O)Oc1nc(SC)c[nH]1 | 260 |
| CSc1nc(C([NH])=O)c[nH]1 | CSc1nc(C([NH-])=O)c[nH]1 | 268 |
| CSC1=C[N]C(OC(C)=O)=N1 | CSc1c[n-]c(OC(C)=O)n1 | 273 |
| CSC1=NC(C(N)=O)=C[N]1 | CSc1nc(C(N)=O)c[n-]1 | 284 |
| CSC1=NC(C(F)(F)F)=C[N]1 | CSc1nc(C(F)(F)F)c[n-]1 | 299 |
| CSC1=NC(C#N)=C[N]1 | CSc1nc(C#N)c[n-]1 | 314 |